Distorted molecules: computed positions (bohr) and forces (hartree/bohr, ±0.00018); atoms in the order of the SMILES, hydrogens last

**O=C(CF)CCC(=O)c1ccncc1**

Energy above the relaxed shape: 0.0926 hartree

O1: at (-2.698, 2.738, 3.577); force (-0.0689, -0.0698, -0.0244)
C2: at (-4.377, 1.116, 2.769); force (0.1254, 0.1054, -0.0725)
C3: at (-6.119, 0.155, 4.449); force (-0.1083, -0.0338, 0.0226)
F4: at (-8.347, -1.065, 3.162); force (0.0432, 0.0175, 0.0162)
C5: at (-4.390, 0.514, -0.177); force (0.0803, -0.1121, 0.0771)
C6: at (-1.764, 0.894, -1.376); force (0.0074, -0.0045, 0.0293)
C7: at (0.314, -0.939, -0.186); force (-0.0702, 0.0118, 0.0278)
O8: at (-0.264, -2.466, 1.468); force (0.0026, 0.0132, -0.0182)
C9: at (2.841, -0.628, -1.015); force (0.0315, 0.0128, -0.0540)
C10: at (4.697, -2.215, -0.221); force (-0.0461, -0.0355, 0.0573)
C11: at (7.060, -2.022, -1.146); force (0.0560, -0.1170, 0.0984)
N12: at (7.835, -0.586, -2.753); force (0.0190, 0.1346, -0.1185)
C13: at (6.078, 1.154, -3.719); force (-0.0105, -0.0283, 0.0140)
C14: at (3.518, 1.040, -3.042); force (0.0346, -0.0016, 0.0206)
H15: at (-5.396, -1.216, 5.704); force (0.0104, -0.0167, 0.0118)
H16: at (-7.045, 1.639, 5.504); force (0.0038, 0.0043, 0.0042)
H17: at (-4.762, -1.710, -0.212); force (-0.0002, 0.0479, -0.0036)
H18: at (-5.688, 1.417, -1.138); force (-0.0725, 0.0464, -0.0436)
H19: at (-1.802, 0.523, -3.391); force (-0.0033, 0.0016, -0.0039)
H20: at (-1.225, 2.888, -1.042); force (0.0047, -0.0111, -0.0039)
H21: at (4.212, -3.650, 1.276); force (0.0076, 0.0187, -0.0190)
H22: at (8.725, -3.267, -0.318); force (-0.0420, 0.0156, -0.0118)
H23: at (6.690, 2.606, -5.012); force (0.0065, -0.0047, -0.0030)
H24: at (2.288, 2.414, -3.840); force (-0.0110, 0.0050, -0.0031)

Bond to hydrogen, length, relaxed length, force on H away from its neighbour:
C3–H15 1.994 2.059 0.0227
C3–H16 2.043 2.056 0.0036
C5–H17 2.255 2.057 -0.0471
C5–H18 1.850 2.065 0.0961
C6–H19 2.049 2.064 0.0036
C6–H20 2.092 2.061 -0.0100
C10–H21 2.130 2.041 -0.0277
C11–H22 2.238 2.045 -0.0443
C13–H23 2.038 2.046 0.0005
C14–H24 2.009 2.041 0.0114

**C#C[C@H]1CCC[C@H](P(=O)(OC)OC)C1**

Energy above the relaxed shape: 0.4038 hartree

C1: at (3.431, 4.199, 4.400); force (-0.0246, 0.1524, 0.1589)
C2: at (3.997, 2.672, 2.979); force (0.0473, -0.1160, -0.1381)
C3: at (4.557, 0.937, 0.720); force (0.0754, 0.0481, 0.0267)
C4: at (5.357, -1.587, 1.691); force (-0.1707, 0.1317, 0.1412)
C5: at (2.699, -2.701, 2.983); force (0.2551, 0.0462, 0.2143)
C6: at (0.743, -3.064, 1.747); force (-0.2261, 0.0474, -0.2481)
C7: at (0.127, -0.209, 0.507); force (-0.0704, -0.0442, 0.0012)
P8: at (-2.617, -0.350, -1.660); force (-0.0689, 0.1992, 0.3568)
O9: at (-2.416, -1.539, -3.736); force (0.0604, -0.2363, -0.3860)
O10: at (-3.339, 2.493, -2.247); force (-0.0025, 0.0320, 0.0029)
C11: at (-2.971, 3.620, -4.815); force (0.1015, -0.1291, 0.0083)
O12: at (-5.092, -1.485, -0.136); force (0.1329, 0.0439, 0.0636)
C13: at (-7.351, -1.841, -0.989); force (-0.1187, 0.1077, 0.1046)
C14: at (2.376, 0.785, -0.945); force (-0.0524, 0.0931, 0.0071)
H15: at (3.473, 5.711, 6.065); force (-0.0086, -0.0461, -0.0520)
H16: at (6.275, 1.754, -0.450); force (-0.0325, -0.0062, 0.0252)
H17: at (5.794, -2.725, 0.545); force (0.0631, -0.1597, -0.1757)
H18: at (6.587, -1.599, 3.123); force (0.0491, 0.0088, 0.0537)
H19: at (3.198, -4.585, 3.313); force (0.0295, -0.0323, 0.0376)
H20: at (2.316, -1.503, 5.257); force (0.0140, -0.0372, -0.0707)
H21: at (1.101, -4.081, -0.192); force (-0.0075, 0.0023, 0.0368)
H22: at (-1.021, -3.617, 2.519); force (-0.0093, -0.0151, 0.0140)
H23: at (-0.730, 0.914, 2.109); force (0.0270, 0.0002, -0.0156)
H24: at (-2.726, 1.627, -6.114); force (-0.0261, 0.0643, 0.0224)
H25: at (-4.423, 4.864, -4.987); force (-0.0336, 0.0359, -0.0178)
H26: at (-0.852, 4.184, -4.907); force (-0.0432, 0.0121, 0.0034)
H27: at (-8.721, -2.592, 0.559); force (0.0248, 0.0168, -0.0188)
H28: at (-7.343, -3.071, -2.185); force (-0.0042, -0.1462, -0.1457)
H29: at (-8.314, -0.189, -1.851); force (0.0074, 0.0002, 0.0079)
H30: at (1.708, 2.981, -1.388); force (0.0224, -0.0525, 0.0033)
H31: at (3.014, 0.012, -2.669); force (-0.0108, -0.0216, -0.0214)

Bond to hydrogen, length, relaxed length, force on H away from its neighbour:
C1–H15 2.249 2.006 -0.0696
C3–H16 2.233 2.062 -0.0405
C4–H17 1.673 2.065 0.2454
C4–H18 1.888 2.060 0.0727
C5–H19 1.977 2.061 0.0445
C5–H20 2.599 2.066 -0.0811
C6–H21 2.219 2.067 -0.0344
C6–H22 2.003 2.058 0.0178
C7–H23 2.136 2.069 -0.0224
C11–H24 2.392 2.054 -0.0684
C11–H25 1.920 2.052 0.0503
C11–H26 2.195 2.055 -0.0387
C13–H27 2.199 2.049 -0.0344
C13–H28 1.716 2.057 0.2064
C13–H29 2.098 2.057 -0.0065
C14–H30 2.338 2.061 -0.0563
C14–H31 1.994 2.065 0.0234

**C=C[C@H](OC(C)=O)c1ccc(Cl)cc1**

Energy above the relaxed shape: 0.2967 hartree

C1: at (-0.713, 5.181, 2.504); force (0.0021, 0.0771, 0.0654)
C2: at (0.576, 4.315, 0.602); force (-0.0262, -0.0589, -0.0811)
C3: at (-0.563, 1.838, -0.944); force (0.0175, 0.0923, 0.0184)
O4: at (-2.891, 1.105, 0.610); force (0.0843, 0.0054, -0.0544)
C5: at (-4.261, -0.425, -0.847); force (-0.0577, 0.0382, 0.0152)
C6: at (-6.475, -0.921, 0.708); force (0.0016, 0.0127, 0.0783)
O7: at (-4.193, -0.744, -3.068); force (0.0280, -0.0148, -0.0254)
C8: at (1.609, 0.016, -0.771); force (-0.0951, 0.1509, 0.2355)
C9: at (2.313, -1.262, -2.446); force (-0.0176, -0.1192, -0.3369)
C10: at (3.802, -3.291, -2.445); force (-0.0473, -0.0290, -0.2551)
C11: at (4.722, -3.874, -0.407); force (0.1565, -0.1559, 0.0239)
Cl12: at (7.191, -6.172, -0.456); force (-0.0041, -0.0148, -0.0005)
C13: at (4.767, -2.532, 1.548); force (-0.0576, 0.0906, 0.1586)
C14: at (2.883, -0.593, 1.427); force (0.0158, 0.0030, 0.1183)
H15: at (-2.620, 5.119, 3.567); force (0.0363, -0.0219, -0.0307)
H16: at (0.455, 6.773, 3.306); force (-0.0198, -0.0082, -0.0001)
H17: at (2.228, 5.219, -0.465); force (-0.0218, -0.0150, 0.0309)
H18: at (-1.012, 2.698, -3.076); force (0.0056, -0.0381, 0.0578)
H19: at (-7.784, -2.038, -0.124); force (-0.0517, -0.0163, -0.0425)
H20: at (-5.839, -2.469, 2.021); force (-0.0016, 0.0272, 0.0118)
H21: at (-7.289, 1.014, 1.709); force (0.0233, -0.0599, -0.0244)
H22: at (1.035, -0.919, -4.266); force (0.0370, -0.0114, 0.0253)
H23: at (4.092, -4.470, -4.643); force (-0.0065, 0.0363, 0.0800)
H24: at (5.534, -3.368, 3.382); force (-0.0092, 0.0268, -0.0273)
H25: at (2.322, 0.062, 3.438); force (0.0084, 0.0028, -0.0410)

Bond to hydrogen, length, relaxed length, force on H away from its neighbour:
C1–H15 2.184 2.040 -0.0460
C1–H16 2.131 2.040 -0.0170
C2–H17 2.164 2.048 -0.0381
C3–H18 2.342 2.061 -0.0677
C6–H19 1.911 2.048 0.0634
C6–H20 2.127 2.055 -0.0130
C6–H21 2.326 2.054 -0.0685
C9–H22 2.250 2.044 -0.0432
C10–H23 2.511 2.042 -0.0878
C13–H24 2.157 2.041 -0.0369
C14–H25 2.188 2.043 -0.0390

**NC[C@H]1CN1c1ccco1**

Energy above the relaxed shape: 0.0704 hartree

N1: at (5.254, 0.939, -3.039); force (-0.1073, -0.0183, 0.0941)
C2: at (4.068, -1.701, -1.721); force (0.0169, 0.0509, -0.0859)
C3: at (2.205, -0.923, 0.172); force (-0.0147, -0.0870, 0.0087)
C4: at (2.303, 1.275, 1.673); force (-0.0262, 0.0239, 0.0654)
N5: at (0.338, 1.072, -0.275); force (0.0012, -0.0016, -0.0045)
C6: at (-2.111, 0.588, 0.607); force (0.0040, -0.0048, -0.0417)
C7: at (-3.550, 1.517, 2.470); force (-0.0223, -0.0250, -0.0056)
C8: at (-6.023, 0.264, 1.956); force (0.0205, 0.0947, 0.1156)
C9: at (-5.960, -0.850, -0.105); force (0.0227, -0.0863, -0.1238)
O10: at (-3.537, -0.847, -1.105); force (0.0123, 0.0128, 0.0176)
H11: at (6.360, 0.398, -4.322); force (0.0342, -0.0182, -0.0647)
H12: at (3.474, 1.695, -3.539); force (0.0387, -0.0037, -0.0118)
H13: at (3.176, -2.938, -3.264); force (0.0106, 0.0189, 0.0224)
H14: at (5.789, -2.548, -1.163); force (0.0084, -0.0150, 0.0223)
H15: at (1.428, -2.784, 1.043); force (0.0075, 0.0375, -0.0067)
H16: at (3.657, 2.730, 1.350); force (0.0077, 0.0050, -0.0013)
H17: at (1.531, 1.058, 3.686); force (0.0168, 0.0069, -0.0303)
H18: at (-3.038, 2.841, 3.915); force (-0.0006, -0.0022, 0.0033)
H19: at (-7.587, 0.576, 3.076); force (-0.0307, 0.0024, 0.0211)
H20: at (-7.219, -2.086, -1.157); force (0.0004, 0.0091, 0.0059)

Bond to hydrogen, length, relaxed length, force on H away from its neighbour:
N1–H11 1.778 1.909 0.0735
N1–H12 1.997 1.912 -0.0329
C2–H13 2.169 2.073 -0.0311
C2–H14 1.998 2.061 0.0198
C3–H15 2.197 2.048 -0.0371
C4–H16 2.014 2.039 0.0090
C4–H17 2.167 2.044 -0.0348
C7–H18 2.026 2.031 0.0008
C8–H19 1.949 2.032 0.0371
C9–H20 2.054 2.029 -0.0087